# Interaction energies, computed (isolated molecules, molecules kept rigid in the shapes that they have in contact, zero with the same shapes far apart, from a machine-learned potential, ±0.4 kJ/mol)

## BC[S@@](C)=O and hydrogen bromide (Br), O···H

{"distance_angstrom": 1.14, "energy_kj_per_mol": -14.9}
{"distance_angstrom": 1.34, "energy_kj_per_mol": -44.6}
{"distance_angstrom": 1.54, "energy_kj_per_mol": -50.2}
{"distance_angstrom": 1.74, "energy_kj_per_mol": -47.2}
{"distance_angstrom": 1.94, "energy_kj_per_mol": -41.1}
{"distance_angstrom": 2.24, "energy_kj_per_mol": -31.1}
{"distance_angstrom": 2.54, "energy_kj_per_mol": -22.7}
{"distance_angstrom": 3.04, "energy_kj_per_mol": -13.0}
{"distance_angstrom": 3.54, "energy_kj_per_mol": -7.5}
{"distance_angstrom": 4.54, "energy_kj_per_mol": -2.8}
{"distance_angstrom": 5.54, "energy_kj_per_mol": -1.2}
{"distance_angstrom": 7.54, "energy_kj_per_mol": -0.3}

## N#C[C@@H]1CCN1 and aniline (Nc1ccccc1), C···C

{"distance_angstrom": 2.95, "energy_kj_per_mol": -16.7}
{"distance_angstrom": 3.15, "energy_kj_per_mol": -30.1}
{"distance_angstrom": 3.35, "energy_kj_per_mol": -33.2}
{"distance_angstrom": 3.55, "energy_kj_per_mol": -31.5}
{"distance_angstrom": 3.75, "energy_kj_per_mol": -27.9}
{"distance_angstrom": 4.05, "energy_kj_per_mol": -22.0}
{"distance_angstrom": 4.35, "energy_kj_per_mol": -16.9}
{"distance_angstrom": 4.85, "energy_kj_per_mol": -10.9}
{"distance_angstrom": 5.35, "energy_kj_per_mol": -7.2}
{"distance_angstrom": 6.35, "energy_kj_per_mol": -3.4}
{"distance_angstrom": 7.35, "energy_kj_per_mol": -1.9}
{"distance_angstrom": 9.35, "energy_kj_per_mol": -0.7}

## C[C@@H](N)[N+](=O)[O-] and ethanol (CCO), O···H

{"distance_angstrom": 1.67, "energy_kj_per_mol": -8.2}
{"distance_angstrom": 1.87, "energy_kj_per_mol": -18.9}
{"distance_angstrom": 2.07, "energy_kj_per_mol": -21.2}
{"distance_angstrom": 2.27, "energy_kj_per_mol": -20.0}
{"distance_angstrom": 2.47, "energy_kj_per_mol": -17.6}
{"distance_angstrom": 2.77, "energy_kj_per_mol": -13.8}
{"distance_angstrom": 3.07, "energy_kj_per_mol": -10.7}
{"distance_angstrom": 3.57, "energy_kj_per_mol": -7.0}
{"distance_angstrom": 4.07, "energy_kj_per_mol": -4.7}
{"distance_angstrom": 5.07, "energy_kj_per_mol": -2.4}
{"distance_angstrom": 6.07, "energy_kj_per_mol": -1.3}
{"distance_angstrom": 8.07, "energy_kj_per_mol": -0.6}